Conformers (computed, gas phase, atoms numbered as in the SMILES, hydrogens last, machine-learned potential, ±0.4 kJ/mol):

NS(=O)(=O)c1ncoc1C(=O)Nc1cncnc1:

conformer	shape	energy above the lowest (kJ/mol)
1	H19-N1-S2-O3 -177°; N1-S2-C5-N6 44°; O8-C9-C10-O11 5°; C9-C10-N12-C13 -179°; C10-N12-C13-C14 179°; hydrogen bond N12-H···O3 1.81 Å	0.00
2	H19-N1-S2-O3 -144°; N1-S2-C5-N6 -54°; O8-C9-C10-O11 -3°; C9-C10-N12-C13 180°; C10-N12-C13-C14 -179°; hydrogen bond N12-H···O3 1.79 Å	6.20
3	H19-N1-S2-O3 172°; N1-S2-C5-N6 133°; O8-C9-C10-O11 -169°; C9-C10-N12-C13 -180°; C10-N12-C13-C14 179°; hydrogen bond N1-H···O11 2.01 Å	13.45
4	H19-N1-S2-O3 24°; N1-S2-C5-N6 -128°; O8-C9-C10-O11 173°; C9-C10-N12-C13 -179°; C10-N12-C13-C14 178°; hydrogen bond N1-H···O11 2.22 Å	19.15

NS(=O)(=O)c1ncoc1NCOCCC(F)(F)F:

conformer	shape	energy above the lowest (kJ/mol)
1	H19-N1-S2-O3 131°; N1-S2-C5-N6 65°; O8-C9-N10-C11 -52°; C9-N10-C11-O12 -52°; N10-C11-O12-C13 -68°; hydrogen bond N10-H···O3 2.12 Å	0.00
2	H19-N1-S2-O3 54°; N1-S2-C5-N6 -61°; O8-C9-N10-C11 45°; C9-N10-C11-O12 58°; N10-C11-O12-C13 -145°; hydrogen bond N10-H···O3 2.12 Å	4.06
3	H19-N1-S2-O3 -138°; N1-S2-C5-N6 65°; O8-C9-N10-C11 46°; C9-N10-C11-O12 56°; N10-C11-O12-C13 67°; hydrogen bond N10-H···O4 2.11 Å	4.82
4	H19-N1-S2-O3 46°; N1-S2-C5-N6 59°; O8-C9-N10-C11 -32°; C9-N10-C11-O12 -66°; N10-C11-O12-C13 177°; hydrogen bond N10-H···O4 2.13 Å	5.08
5	H19-N1-S2-O3 124°; N1-S2-C5-N6 66°; O8-C9-N10-C11 34°; C9-N10-C11-O12 61°; N10-C11-O12-C13 -175°; hydrogen bond N10-H···O3 2.10 Å	11.95

NS(=O)(=O)c1ncsn1:

conformer	shape	energy above the lowest (kJ/mol)
1	H10-N1-S2-O3 -178°; N1-S2-C5-N6 180°	0.00
2	H10-N1-S2-O3 -175°; N1-S2-C5-N6 41°	1.57
3	H10-N1-S2-O3 -5°; N1-S2-C5-N6 -59°	4.87
4	H10-N1-S2-O3 1°; N1-S2-C5-N6 179°	6.61